Electron affinities of radicals, calculated (isolated molecules, 298.15 K, ±2 kJ/mol):

{"radical": "COc1coc([S])n1", "anion": "COc1coc([S-])n1", "electron_affinity_kj_per_mol": 249}
{"radical": "CS(=O)[C]1CCC=C1S", "anion": "CS(=O)[C-]1CCC=C1S", "electron_affinity_kj_per_mol": 144}
{"radical": "CS(=O)C1CCC=C1[S]", "anion": "CS(=O)C1CCC=C1[S-]", "electron_affinity_kj_per_mol": 252}
{"radical": "CC(C)C=C[O]", "anion": "CC(C)C=C[O-]", "electron_affinity_kj_per_mol": 169}
{"radical": "C=CC([S])SC#N", "anion": "C=CC([S-])SC#N", "electron_affinity_kj_per_mol": 311}
{"radical": "C=C([N]C(C)=O)C1CO1", "anion": "C=C([N-]C(C)=O)C1CO1", "electron_affinity_kj_per_mol": 251}
{"radical": "[CH2]C(=O)NC(=C)C1CO1", "anion": "C=C(NC([CH2-])=O)C1CO1", "electron_affinity_kj_per_mol": 174}
{"radical": "COOC(=O)[CH]C(N)=O", "anion": "COOC(=O)[CH-]C(N)=O", "electron_affinity_kj_per_mol": 282}
{"radical": "COOC(=O)CC([NH])=O", "anion": "COOC(=O)CC([NH-])=O", "electron_affinity_kj_per_mol": 326}